Calculated reaction enthalpies from bond strengths (isolated molecules, 298.15 K, bond dissociation enthalpies in kJ/mol, from a machine-learned potential, ±2 kJ/mol)

O=C(O)c1ccc2cc(O)oc2c1 + C (methane) -> CC(=O)O (acetic acid) + Oc1cc2ccccc2o1
Broken: C-C in O=C(O)c1ccc2cc(O)oc2c1 454, C-H in C (methane) 438
Formed: C-C in CC(=O)O (acetic acid) 392, C-H in Oc1cc2ccccc2o1 474
ΔH = 892 - 866 = 26 kJ/mol